Distorted molecules, computed positions (Å) and forces (eV/Å, ±0.009). Atoms in the order of the SMILES, hydrogens last

**CC(=O)C/C=C\C=N\c1ccc(C#N)cc1**

Energy above the relaxed shape: 6.74 eV

atom x y z Fx Fy Fz
C1 -0.29 2.34 3.62 0.24 3.58 2.24
C2 -0.62 1.92 2.34 0.61 0.90 -5.05
O3 0.17 2.05 1.38 -1.66 -0.72 1.57
C4 -1.98 1.33 2.20 2.70 -4.38 -5.60
C5 -1.97 -0.26 2.42 -0.24 4.16 1.52
C6 -1.35 -1.16 1.72 -0.01 0.88 -0.94
C7 -0.67 -0.83 0.42 -6.96 9.24 7.77
N8 -0.18 -1.75 -0.03 8.11 -10.02 -10.38
C9 0.55 -1.38 -1.41 0.35 -3.88 3.29
C10 1.39 -0.21 -1.40 -6.37 -5.65 4.81
C11 1.85 -0.01 -2.52 5.85 3.87 -10.96
C12 1.72 -0.89 -3.70 4.39 3.48 -0.23
C13 2.56 -0.71 -4.94 -5.90 -2.46 12.68
N14 2.86 -0.37 -5.91 4.21 3.49 -11.26
C15 1.20 -2.08 -3.54 0.55 -5.38 -5.31
C16 0.70 -2.47 -2.37 -2.12 3.90 3.73
H17 0.72 2.66 3.71 0.77 0.09 0.31
H18 -0.56 1.54 4.15 -0.02 -3.41 2.80
H19 -1.00 3.04 4.11 0.38 0.18 -0.95
H20 -2.33 1.52 1.16 0.80 -0.28 0.01
H21 -2.76 1.73 2.62 -3.69 2.29 3.83
H22 -2.35 -0.35 3.41 -0.50 -1.27 0.55
H23 -1.36 -2.18 2.03 0.22 -0.61 -0.02
H24 -0.71 0.20 0.10 0.01 0.28 -0.27
H25 1.18 0.49 -0.71 0.24 2.27 2.71
H26 2.42 0.96 -2.62 -0.57 -1.22 -0.55
H27 1.31 -2.91 -4.53 -0.57 2.55 3.13
H28 0.05 -3.27 -2.31 -0.84 -1.90 0.59

**N#CC[C@H]1C=CCC[C@@H]1C(F)F**

Energy above the relaxed shape: 4.63 eV

atom x y z Fx Fy Fz
N1 -1.46 2.78 1.20 0.30 1.41 1.53
C2 -1.68 1.92 0.49 -0.23 -1.88 -2.64
C3 -1.85 0.89 -0.64 -0.89 3.20 3.63
C4 -0.63 0.08 -0.77 4.22 2.08 1.63
C5 0.63 0.92 -1.43 -13.79 0.30 -4.93
C6 1.76 1.08 -1.06 4.57 -6.48 9.08
C7 2.33 0.07 0.21 -2.30 -0.45 -2.50
C8 1.28 -1.13 0.41 1.02 9.71 7.67
C9 -0.10 -0.54 0.53 -0.98 -1.75 0.13
C10 -0.95 -1.67 1.09 -3.84 1.02 -3.36
F11 -1.10 -2.56 0.01 0.21 0.15 1.76
F12 -2.38 -1.23 1.32 3.04 -0.74 -0.13
H13 -2.72 0.36 -0.26 -0.03 -0.68 -0.52
H14 -2.15 1.52 -1.46 0.10 -0.15 -0.96
H15 -0.99 -0.66 -1.33 -0.30 -3.32 -2.97
H16 0.13 1.62 -2.29 1.51 -1.68 1.82
H17 2.47 1.56 -1.39 6.19 5.04 -3.51
H18 3.33 -0.33 0.00 -0.24 0.31 -0.18
H19 2.34 0.63 1.10 0.21 0.73 0.86
H20 1.33 -1.69 -0.29 0.70 -7.67 -9.35
H21 1.59 -1.60 1.31 0.07 -0.69 0.89
H22 -0.08 0.15 1.30 0.12 2.00 1.56
H23 -0.68 -2.16 2.00 0.34 -0.46 0.49